## Deprotonation enthalpies of CC(=O)Nc1cccc2cc[nH]c12 (computed, isolated molecules, 298.15 K, ±2 kJ/mol)

ion formed: atom; deprotonation enthalpy (kJ/mol)
- CC(=O)Nc1cccc2cc[n-]c12: N; 1431.0
- CC(=O)[N-]c1cccc2cc[nH]c12: N; 1433.4
- [CH2-]C(=O)Nc1cccc2cc[nH]c12: C; 1502.1